# Conformers (calculated, gas phase, atoms numbered as in the SMILES, hydrogens last, from a machine-learned potential, ±0.004 eV)

## CCCOCOCS(C)(=O)=O

{"conformer": "1", "shape": "C1-C2-C3-O4 63°; C2-C3-O4-C5 -173°; C3-O4-C5-O6 -67°; O4-C5-O6-C7 -67°; C5-O6-C7-S8 -92°", "relative_energy_ev": 0.000}
{"conformer": "2", "shape": "C1-C2-C3-O4 -62°; C2-C3-O4-C5 174°; C3-O4-C5-O6 -163°; O4-C5-O6-C7 62°; C5-O6-C7-S8 88°", "relative_energy_ev": 0.104}
{"conformer": "3", "shape": "C1-C2-C3-O4 -62°; C2-C3-O4-C5 174°; C3-O4-C5-O6 70°; O4-C5-O6-C7 -139°; C5-O6-C7-S8 -80°", "relative_energy_ev": 0.106}
{"conformer": "4", "shape": "C1-C2-C3-O4 180°; C2-C3-O4-C5 178°; C3-O4-C5-O6 -69°; O4-C5-O6-C7 -51°; C5-O6-C7-S8 -62°", "relative_energy_ev": 0.133}

## CCCOCOCc1ccc([N+](=O)[O-])cc1

{"conformer": "1", "shape": "C1-C2-C3-O4 -63°; C2-C3-O4-C5 -174°; C3-O4-C5-O6 -73°; O4-C5-O6-C7 -66°; C5-O6-C7-C8 95°", "relative_energy_ev": 0.000}
{"conformer": "2", "shape": "C1-C2-C3-O4 -63°; C2-C3-O4-C5 178°; C3-O4-C5-O6 -67°; O4-C5-O6-C7 -61°; C5-O6-C7-C8 -67°", "relative_energy_ev": 0.017}
{"conformer": "3", "shape": "C1-C2-C3-O4 -180°; C2-C3-O4-C5 -177°; C3-O4-C5-O6 -67°; O4-C5-O6-C7 -64°; C5-O6-C7-C8 -176°", "relative_energy_ev": 0.032}
{"conformer": "4", "shape": "C1-C2-C3-O4 179°; C2-C3-O4-C5 -178°; C3-O4-C5-O6 -68°; O4-C5-O6-C7 -64°; C5-O6-C7-C8 -71°", "relative_energy_ev": 0.033}
{"conformer": "5", "shape": "C1-C2-C3-O4 61°; C2-C3-O4-C5 84°; C3-O4-C5-O6 68°; O4-C5-O6-C7 62°; C5-O6-C7-C8 175°", "relative_energy_ev": 0.080}